Computed enthalpies of homolysis (isolated molecules, 298.15 K, some bonds left out, from a machine-learned potential, ±0.5 kcal/mol)

**C#CCOP(OC)OC**

| bond | radicals formed | enthalpy of homolysis (kcal/mol) |
| --- | --- | --- |
| C-H | [C]#CCOP(OC)OC + [H] | 133.5 |
| C-C | [C]#C + [CH2]OP(OC)OC | 120.4 |
| C-H | C#CCOP(O[CH2])OC + [H] | 98.2 |
| O-P | C#CC[O] + CO[P]OC | 96.1 |
| O-P | C#CCO[P]OC + C[O] | 95.2 |
| C-H | C#C[CH]OP(OC)OC + [H] | 85.9 |
| C-O | C#CCOP([O])OC + [CH3] | 58.3 |
| C-O | C#C[CH2] + COP([O])OC | 44.6 |

**C#CCC=CCC#C**

| bond | radicals formed | enthalpy of homolysis (kcal/mol) |
| --- | --- | --- |
| C-H | [C]#CCC=CCC#C + [H] | 133.3 |
| C-H | C#CC[C]=CCC#C + [H] | 110.8 |
| C-C | [C]#C + C#CCC=C[CH2] | 110.6 |
| C-C | C#C[CH2] + [CH]=CCC#C | 90.8 |
| C-H | C#C[CH]C=CCC#C + [H] | 78.9 |

**CCC=CC(=O)OO**

| bond | radicals formed | enthalpy of homolysis (kcal/mol) |
| --- | --- | --- |
| C-H | CCC=[C]C(=O)OO + [H] | 113.5 |
| C-H | CC[C]=CC(=O)OO + [H] | 109.4 |
| C-C | [CH2]C + [CH]=CC(=O)OO | 104.1 |
| C-H | [CH2]CC=CC(=O)OO + [H] | 102.5 |
| O-H | CCC=CC(=O)O[O] + [H] | 97.2 |
| C-H | C[CH]C=CC(=O)OO + [H] | 82.2 |
| C-O | CCC=C[C]=O + [O]O | 82.2 |
| C-C | [CH3] + [CH2]C=CC(=O)OO | 74.0 |
| O-O | CCC=CC([O])=O + [OH] | 46.1 |

**COc1ccc(Cl)s1**

| bond | radicals formed | enthalpy of homolysis (kcal/mol) |
| --- | --- | --- |
| C-H | COc1c[c]c(Cl)s1 + [H] | 116.6 |
| C-H | COc1[c]cc(Cl)s1 + [H] | 116.2 |
| C-O | C[O] + Clc1cc[c]s1 | 102.4 |
| C-H | [CH2]Oc1ccc(Cl)s1 + [H] | 98.5 |
| C-Cl | COc1cc[c]s1 + [Cl] | 98.0 |
| C-O | [CH3] + [O]c1ccc(Cl)s1 | 48.0 |

**C#CCCNC(C)=O**

| bond | radicals formed | enthalpy of homolysis (kcal/mol) |
| --- | --- | --- |
| C-H | [C]#CCCNC(C)=O + [H] | 132.9 |
| C-C | [C]#C + [CH2]CNC(C)=O | 126.7 |
| N-H | C#CCC[N]C(C)=O + [H] | 108.5 |
| C-H | C#CCCNC([CH2])=O + [H] | 98.4 |
| C-N | C#CC[CH2] + CC([NH])=O | 97.5 |
| C-N | C#CCC[NH] + C[C]=O | 97.0 |
| C-H | C#CC[CH]NC(C)=O + [H] | 94.1 |
| C-H | C#C[CH]CNC(C)=O + [H] | 90.9 |
| C-C | C#CCCN[C]=O + [CH3] | 88.9 |
| C-C | C#C[CH2] + [CH2]NC(C)=O | 73.5 |

**N#CCC(=O)C=CCS**

| bond | radicals formed | enthalpy of homolysis (kcal/mol) |
| --- | --- | --- |
| C-C | [C]#N + [CH2]C(=O)C=CCS | 112.5 |
| C-H | N#CCC(=O)C=[C]CS + [H] | 108.6 |
| C-H | N#CCC(=O)[C]=CCS + [H] | 107.6 |
| C-C | N#CC[C]=O + [CH]=CCS | 98.8 |
| C-C | [CH]=CC(=O)CC#N + [CH2]S | 95.5 |
| C-H | N#C[CH]C(=O)C=CCS + [H] | 88.8 |
| S-H | N#CCC(=O)C=CC[S] + [H] | 87.7 |
| C-H | N#CCC(=O)C=C[CH]S + [H] | 77.6 |
| C-C | [CH2]C#N + O=[C]C=CCS | 74.2 |
| C-S | [CH2]C=CC(=O)CC#N + [SH] | 56.3 |

**CSCOC[N+](=O)[O-]**

| bond | radicals formed | enthalpy of homolysis (kcal/mol) |
| --- | --- | --- |
| C-H | CS[CH]OC[N+](=O)[O-] + [H] | 95.6 |
| C-H | [CH2]SCOC[N+](=O)[O-] + [H] | 95.2 |
| C-H | CSCO[CH][N+](=O)[O-] + [H] | 94.5 |
| C-O | CSC[O] + [CH2][N+](=O)[O-] | 85.8 |
| C-O | [CH2]SC + [O]C[N+](=O)[O-] | 81.1 |
| C-S | [CH3] + O=[N+]([O-])COC[S] | 74.6 |
| C-S | C[S] + [CH2]OC[N+](=O)[O-] | 73.8 |
| C-N | [CH2]OCSC + O=[N+][O-] | 59.4 |

**CN=C(C)C(C)C**

| bond | radicals formed | enthalpy of homolysis (kcal/mol) |
| --- | --- | --- |
| C-H | [CH2]C(C)C(C)=NC + [H] | 101.7 |
| C-H | [CH2]C(=NC)C(C)C + [H] | 91.6 |
| C-H | [CH2]N=C(C)C(C)C + [H] | 88.9 |
| C-H | CN=C(C)[C](C)C + [H] | 86.8 |
| C-C | CN=[C]C(C)C + [CH3] | 86.7 |
| C-C | C[C]=NC + C[CH]C | 84.2 |
| C-C | C[CH]C(C)=NC + [CH3] | 76.5 |
| C-N | [CH3] + CC(=[N])C(C)C | 71.9 |